## Enthalpies of isomers (computed, gas phase, 298.15 K)

### C10H14N4O4S2 (±4 kJ/mol)

isomer: ΔH relative to the lowest isomer listed (kJ/mol)
C[C@]12SCC[C@H]1[C@@H]1NCO[C@@H]1[C@H]2S(=O)(=O)c1nnon1: 262
O=C(O[C@H](O)[C@H]1CCS[C@H]2COCN[C@H]12)c1nnsn1: 0

### C11H11BClN7O3 (±1.4 kJ/mol)

N#Cc1c(Cl)cccc1/C=N\[C@H](N)n1nnc(OCB(O)O)n1: 25
N#Cc1c(Cl)cccc1/C=N/[C@H](N)n1nnc(OCB(O)O)n1: 0

### C5H10N2 (±0.7 kJ/mol)

C1N[C@H]2CC[C@@H]2N1: 120
C1N[C@@H]2CC[C@@H]2N1: 0

### C14H21N3O3 (±1.3 kJ/mol)

COc1ncc([C@H](O)[C@@]23CCCC[C@@]2(N)CN3)cc1O: 87
COc1ncc([C@H](O)[C@]23CCCC[C@]2(N)CN3)cc1O: 83
COc1ncc([C@H](O)[C@]23CCCC[C@@]2(N)CN3)cc1O: 5
COc1ncc([C@H](O)[C@@]23CCCC[C@]2(N)CN3)cc1O: 0

### C7H9NOS (±1.9 kJ/mol)

OCc1nc(C2CC2)cs1: 110
OCc1csc(C2CC2)n1: 109
CC(C)c1csc(C=O)n1: 27
CCc1csc(C(C)=O)n1: 0

### C12H13BrN4O2 (±1.2 kJ/mol)

C[C@](O)(c1ccc[nH]1)c1c(Br)ncnc1C/C=N\O: 10
C[C@](O)(c1ccc[nH]1)c1c(Br)ncnc1C/C=N/O: 0

### C8H14O2S (±0.9 kJ/mol)

COC[C@H]1CC[C@@H](SC)C1=O: 1
COC[C@H]1CC[C@H](SC)C1=O: 0

### C8H17NS (±0.8 kJ/mol)

CS[C@H]1[C@@H](C)C[C@H]1N(C)C: 9
CS[C@H]1[C@H](C)C[C@H]1N(C)C: 9
CS[C@H]1[C@@H](C)C[C@@H]1N(C)C: 4
CS[C@@H]1[C@@H](C)C[C@H]1N(C)C: 0